Computed electron affinities of radicals (gas phase, 298.15 K, machine-learned potential, ±0.5 kcal/mol)

radical: anion | electron affinity (kcal/mol)
[C]#CCCC(C)C(C)C: [C-]#CCCC(C)C(C)C | 68.0